Computed effects of one substituent (gas phase, 298.15 K, ±0.6 kcal/mol)

**Bond dissociation enthalpy**

substituent: molecule, product, bond dissociation enthalpy (kcal/mol)
- tert-butyl: CC(C)(C)c1cc(C#N)on1, CC(C)(C)c1[c]c(C#N)on1 + [H], 121.7
- isopropyl: CC(C)c1cc(C#N)on1, CC(C)c1[c]c(C#N)on1 + [H], 121.9
- 4-(trifluoromethyl)phenyl: N#Cc1cc(-c2ccc(C(F)(F)F)cc2)no1, N#Cc1[c]c(-c2ccc(C(F)(F)F)cc2)no1 + [H], 121.9
- ethyl: CCc1cc(C#N)on1, CCc1[c]c(C#N)on1 + [H], 122.0
- amino: N#Cc1cc(N)no1, N#Cc1[c]c(N)no1 + [H], 122.2
- benzyl: N#Cc1cc(Cc2ccccc2)no1, N#Cc1[c]c(Cc2ccccc2)no1 + [H], 122.6
- H: N#Cc1ccno1, N#Cc1[c]cno1 + [H], 122.7
- aminomethyl: N#Cc1cc(CN)no1, N#Cc1[c]c(CN)no1 + [H], 122.9
- bromo: N#Cc1cc(Br)no1, N#Cc1[c]c(Br)no1 + [H], 123.7
- fluoro: N#Cc1cc(F)no1, N#Cc1[c]c(F)no1 + [H], 124.0
- formyl: N#Cc1cc(C=O)no1, N#Cc1[c]c(C=O)no1 + [H], 124.1
- cyano: N#Cc1cc(C#N)on1, N#Cc1[c]c(C#N)on1 + [H], 124.1
- carboxy: N#Cc1cc(C(=O)O)no1, N#Cc1[c]c(C(=O)O)no1 + [H], 124.2

substituent: molecule, product, bond dissociation enthalpy (kcal/mol)
- mercapto: N#Cc1cccc(S(=O)(=O)NCS)c1, N#Cc1cccc([S](=O)=O)c1 + [NH]CS, 73.2
- nitro: N#Cc1cccc(S(=O)(=O)NC[N+](=O)[O-])c1, N#Cc1cccc([S](=O)=O)c1 + [NH]C[N+](=O)[O-], 74.0
- ethynyl: C#CCNS(=O)(=O)c1cccc(C#N)c1, C#CC[NH] + N#Cc1cccc([S](=O)=O)c1, 74.1
- amino: N#Cc1cccc(S(=O)(=O)NCN)c1, N#Cc1cccc([S](=O)=O)c1 + [NH]CN, 74.4
- methylsulfonyl: CS(=O)(=O)CNS(=O)(=O)c1cccc(C#N)c1, CS(=O)(=O)C[NH] + N#Cc1cccc([S](=O)=O)c1, 74.5
- trifluoromethyl: N#Cc1cccc(S(=O)(=O)NCC(F)(F)F)c1, N#Cc1cccc([S](=O)=O)c1 + [NH]CC(F)(F)F, 74.5
- cyano: N#CCNS(=O)(=O)c1cccc(C#N)c1, N#CC[NH] + N#Cc1cccc([S](=O)=O)c1, 74.5
- carbamoyl: N#Cc1cccc(S(=O)(=O)NCC(N)=O)c1, N#Cc1cccc([S](=O)=O)c1 + [NH]CC(N)=O, 74.7
- H: CNS(=O)(=O)c1cccc(C#N)c1, C[NH] + N#Cc1cccc([S](=O)=O)c1, 74.7
- fluoro: N#Cc1cccc(S(=O)(=O)NCF)c1, N#Cc1cccc([S](=O)=O)c1 + [NH]CF, 74.8
- methylthio: CSCNS(=O)(=O)c1cccc(C#N)c1, CSC[NH] + N#Cc1cccc([S](=O)=O)c1, 74.8
- chloro: N#Cc1cccc(S(=O)(=O)NCCl)c1, N#Cc1cccc([S](=O)=O)c1 + [NH]CCl, 74.8
- hydroxymethyl: N#Cc1cccc(S(=O)(=O)NCCO)c1, N#Cc1cccc([S](=O)=O)c1 + [NH]CCO, 75.0
- bromo: N#Cc1cccc(S(=O)(=O)NCBr)c1, N#Cc1cccc([S](=O)=O)c1 + [NH]CBr, 75.2
- formyl: N#Cc1cccc(S(=O)(=O)NCC=O)c1, N#Cc1cccc([S](=O)=O)c1 + [NH]CC=O, 75.3
- carboxy: N#Cc1cccc(S(=O)(=O)NCC(=O)O)c1, N#Cc1cccc([S](=O)=O)c1 + [NH]CC(=O)O, 75.3
- methyl: CCNS(=O)(=O)c1cccc(C#N)c1, CC[NH] + N#Cc1cccc([S](=O)=O)c1, 75.5
- ethyl: CCCNS(=O)(=O)c1cccc(C#N)c1, CCC[NH] + N#Cc1cccc([S](=O)=O)c1, 75.5
- tert-butyl: CC(C)(C)CNS(=O)(=O)c1cccc(C#N)c1, CC(C)(C)C[NH] + N#Cc1cccc([S](=O)=O)c1, 75.5
- isopropyl: CC(C)CNS(=O)(=O)c1cccc(C#N)c1, CC(C)C[NH] + N#Cc1cccc([S](=O)=O)c1, 75.6
- vinyl: C=CCNS(=O)(=O)c1cccc(C#N)c1, C=CC[NH] + N#Cc1cccc([S](=O)=O)c1, 75.8
- cyclopropyl: N#Cc1cccc(S(=O)(=O)NCC2CC2)c1, N#Cc1cccc([S](=O)=O)c1 + [NH]CC1CC1, 76.0
- methoxy: COCNS(=O)(=O)c1cccc(C#N)c1, COC[NH] + N#Cc1cccc([S](=O)=O)c1, 76.2
- methoxycarbonyl: COC(=O)CNS(=O)(=O)c1cccc(C#N)c1, COC(=O)C[NH] + N#Cc1cccc([S](=O)=O)c1, 76.4
- hydroxy: N#Cc1cccc(S(=O)(=O)NCO)c1, N#Cc1cccc([S](=O)=O)c1 + [NH]CO, 76.4
- acetyl: CC(=O)CNS(=O)(=O)c1cccc(C#N)c1, CC(=O)C[NH] + N#Cc1cccc([S](=O)=O)c1, 76.5
- dimethylamino: CN(C)CNS(=O)(=O)c1cccc(C#N)c1, CN(C)C[NH] + N#Cc1cccc([S](=O)=O)c1, 76.6
- aminomethyl: N#Cc1cccc(S(=O)(=O)NCCN)c1, N#Cc1cccc([S](=O)=O)c1 + [NH]CCN, 77.0
- acetamido: CC(=O)NCNS(=O)(=O)c1cccc(C#N)c1, CC(=O)NC[NH] + N#Cc1cccc([S](=O)=O)c1, 78.1
- acetoxy: CC(=O)OCNS(=O)(=O)c1cccc(C#N)c1, CC(=O)OC[NH] + N#Cc1cccc([S](=O)=O)c1, 79.0

**Hydrolysis of the C(=O)-N bond with O**

substituent: molecule, product, reaction enthalpy (kcal/mol)
- fluoro: COC(=O)c1cccc(C(=O)NCF)c1, COC(=O)c1cccc(C(=O)O)c1 + NCF, 0.3
- chloro: COC(=O)c1cccc(C(=O)NCCl)c1, COC(=O)c1cccc(C(=O)O)c1 + NCCl, 1.0
- bromo: COC(=O)c1cccc(C(=O)NCBr)c1, COC(=O)c1cccc(C(=O)O)c1 + NCBr, 1.1
- cyano: COC(=O)c1cccc(C(=O)NCC#N)c1, COC(=O)c1cccc(C(=O)O)c1 + N#CCN, 2.8
- trifluoromethyl: COC(=O)c1cccc(C(=O)NCC(F)(F)F)c1, COC(=O)c1cccc(C(=O)O)c1 + NCC(F)(F)F, 3.0
- nitro: COC(=O)c1cccc(C(=O)NC[N+](=O)[O-])c1, COC(=O)c1cccc(C(=O)O)c1 + NC[N+](=O)[O-], 3.6
- methoxy: COCNC(=O)c1cccc(C(=O)OC)c1, COC(=O)c1cccc(C(=O)O)c1 + COCN, 3.9
- acetoxy: COC(=O)c1cccc(C(=O)NCOC(C)=O)c1, CC(=O)OCN + COC(=O)c1cccc(C(=O)O)c1, 4.4
- ethynyl: C#CCNC(=O)c1cccc(C(=O)OC)c1, C#CCN + COC(=O)c1cccc(C(=O)O)c1, 4.4
- carboxy: COC(=O)c1cccc(C(=O)NCC(=O)O)c1, COC(=O)c1cccc(C(=O)O)c1 + NCC(=O)O, 4.9
- methylsulfonyl: COC(=O)c1cccc(C(=O)NCS(C)(=O)=O)c1, COC(=O)c1cccc(C(=O)O)c1 + CS(=O)(=O)CN, 4.9
- mercapto: COC(=O)c1cccc(C(=O)NCS)c1, COC(=O)c1cccc(C(=O)O)c1 + NCS, 5.2
- methylthio: COC(=O)c1cccc(C(=O)NCSC)c1, COC(=O)c1cccc(C(=O)O)c1 + CSCN, 5.5
- dimethylamino: COC(=O)c1cccc(C(=O)NCN(C)C)c1, CN(C)CN + COC(=O)c1cccc(C(=O)O)c1, 5.6
- methoxycarbonyl: COC(=O)CNC(=O)c1cccc(C(=O)OC)c1, COC(=O)CN + COC(=O)c1cccc(C(=O)O)c1, 5.7
- vinyl: C=CCNC(=O)c1cccc(C(=O)OC)c1, C=CCN + COC(=O)c1cccc(C(=O)O)c1, 5.7
- hydroxy: COC(=O)c1cccc(C(=O)NCO)c1, COC(=O)c1cccc(C(=O)O)c1 + NCO, 5.8
- hydroxymethyl: COC(=O)c1cccc(C(=O)NCCO)c1, COC(=O)c1cccc(C(=O)O)c1 + NCCO, 5.8
- formyl: COC(=O)c1cccc(C(=O)NCC=O)c1, COC(=O)c1cccc(C(=O)O)c1 + NCC=O, 6.0
- H: CNC(=O)c1cccc(C(=O)OC)c1, CN + COC(=O)c1cccc(C(=O)O)c1, 6.2
- cyclopropyl: COC(=O)c1cccc(C(=O)NCC2CC2)c1, COC(=O)c1cccc(C(=O)O)c1 + NCC1CC1, 6.3
- amino: COC(=O)c1cccc(C(=O)NCN)c1, COC(=O)c1cccc(C(=O)O)c1 + NCN, 6.3
- methyl: CCNC(=O)c1cccc(C(=O)OC)c1, CCN + COC(=O)c1cccc(C(=O)O)c1, 6.4
- ethyl: CCCNC(=O)c1cccc(C(=O)OC)c1, CCCN + COC(=O)c1cccc(C(=O)O)c1, 6.6
- acetyl: COC(=O)c1cccc(C(=O)NCC(C)=O)c1, CC(=O)CN + COC(=O)c1cccc(C(=O)O)c1, 6.7
- isopropyl: COC(=O)c1cccc(C(=O)NCC(C)C)c1, CC(C)CN + COC(=O)c1cccc(C(=O)O)c1, 7.0
- aminomethyl: COC(=O)c1cccc(C(=O)NCCN)c1, COC(=O)c1cccc(C(=O)O)c1 + NCCN, 7.2
- tert-butyl: COC(=O)c1cccc(C(=O)NCC(C)(C)C)c1, CC(C)(C)CN + COC(=O)c1cccc(C(=O)O)c1, 7.2